Computed conformers (isolated molecules, atoms numbered as in the SMILES, hydrogens last, ±0.004 eV):

**O=C(C[C@H]1CSCN1/C=N\O)c1cccnc1**

| conformer | shape | ΔE (eV) |
| --- | --- | --- |
| 1 | O1-C2-C3-C4 -1°; C2-C3-C4-C5 66°; C7-N8-C9-N10 179°; C9-N10-O11-H26 -178°; O1-C2-C12-C13 -1° | 0.000 |
| 2 | O1-C2-C3-C4 -20°; C2-C3-C4-C5 173°; C7-N8-C9-N10 35°; C9-N10-O11-H26 178°; O1-C2-C12-C13 6° | 0.025 |
| 3 | O1-C2-C3-C4 -1°; C2-C3-C4-C5 73°; C7-N8-C9-N10 34°; C9-N10-O11-H26 179°; O1-C2-C12-C13 180° | 0.037 |
| 4 | O1-C2-C3-C4 97°; C2-C3-C4-C5 -163°; C7-N8-C9-N10 -178°; C9-N10-O11-H26 -179°; O1-C2-C12-C13 -3° | 0.043 |
| 5 | O1-C2-C3-C4 1°; C2-C3-C4-C5 68°; C7-N8-C9-N10 44°; C9-N10-O11-H26 178°; O1-C2-C12-C13 178° | 0.057 |

**O=C(C[C@H]1CSCS1)n1ccc(OC(F)(F)F)c1**

| conformer | shape | ΔE (eV) |
| --- | --- | --- |
| 1 | O1-C2-C3-C4 4°; C2-C3-C4-C5 72°; O1-C2-N9-C10 1°; C11-C12-O13-C14 -1°; C12-O13-C14-F15 -60° | 0.000 |
| 2 | O1-C2-C3-C4 -12°; C2-C3-C4-C5 176°; O1-C2-N9-C10 -179°; C11-C12-O13-C14 78°; C12-O13-C14-F15 -61° | 0.007 |
| 3 | O1-C2-C3-C4 -17°; C2-C3-C4-C5 176°; O1-C2-N9-C10 -179°; C11-C12-O13-C14 176°; C12-O13-C14-F15 -61° | 0.015 |
| 4 | O1-C2-C3-C4 3°; C2-C3-C4-C5 70°; O1-C2-N9-C10 179°; C11-C12-O13-C14 -180°; C12-O13-C14-F15 -61° | 0.054 |
| 5 | O1-C2-C3-C4 2°; C2-C3-C4-C5 70°; O1-C2-N9-C10 1°; C11-C12-O13-C14 1°; C12-O13-C14-F15 180° | 0.071 |

**O=C(C[C@H]1N[C@H](O)CCS1)[C@H]1CCc2cnccc21**

| conformer | shape | ΔE (eV) |
| --- | --- | --- |
| 1 | O1-C2-C3-C4 -50°; C2-C3-C4-N5 172°; N5-C6-O7-H25 48°; O1-C2-C11-C12 30°; C3 on C4 axial; O7 on C6 equatorial | 0.000 |
| 2 | O1-C2-C3-C4 -117°; C2-C3-C4-N5 43°; N5-C6-O7-H25 56°; O1-C2-C11-C12 -121°; C3 on C4 axial; O7 on C6 equatorial | 0.051 |
| 3 | O1-C2-C3-C4 35°; C2-C3-C4-N5 -61°; N5-C6-O7-H25 47°; O1-C2-C11-C12 -106°; hydrogen bond N5-H···O1 2.09 Å | 0.086 |
| 4 | O1-C2-C3-C4 34°; C2-C3-C4-N5 68°; N5-C6-O7-H25 38°; O1-C2-C11-C12 124° | 0.092 |
| 5 | O1-C2-C3-C4 145°; C2-C3-C4-N5 172°; N5-C6-O7-H25 52°; O1-C2-C11-C12 -4°; C3 on C4 axial; O7 on C6 equatorial | 0.114 |

**O=C(C[C@H]1N[C@H](O)CCS1)[C@@H]1CCc2cnccc21**

| conformer | shape | ΔE (eV) |
| --- | --- | --- |
| 1 | O1-C2-C3-C4 -130°; C2-C3-C4-N5 55°; N5-C6-O7-H25 54°; O1-C2-C11-C12 2°; C3 on C4 equatorial; O7 on C6 axial | 0.000 |
| 2 | O1-C2-C3-C4 -111°; C2-C3-C4-N5 55°; N5-C6-O7-H25 59°; O1-C2-C11-C12 -154°; C3 on C4 equatorial; O7 on C6 axial | 0.008 |
| 3 | O1-C2-C3-C4 -66°; C2-C3-C4-N5 170°; N5-C6-O7-H25 47°; O1-C2-C11-C12 9°; C3 on C4 equatorial; O7 on C6 axial | 0.031 |
| 4 | O1-C2-C3-C4 -37°; C2-C3-C4-N5 163°; N5-C6-O7-H25 47°; O1-C2-C11-C12 101°; C3 on C4 equatorial; O7 on C6 axial | 0.072 |
| 5 | O1-C2-C3-C4 74°; C2-C3-C4-N5 58°; N5-C6-O7-H25 47°; O1-C2-C11-C12 81°; C3 on C4 equatorial; O7 on C6 axial | 0.079 |

**O=C(C[C@H]1N[C@@H](O)CCS1)[C@H]1CCc2cnccc21**

| conformer | shape | ΔE (eV) |
| --- | --- | --- |
| 1 | O1-C2-C3-C4 27°; C2-C3-C4-N5 -62°; N5-C6-O7-H25 -46°; O1-C2-C11-C12 124°; C3 on C4 equatorial; O7 on C6 equatorial; hydrogen bond N5-H···O1 2.12 Å | 0.000 |
| 2 | O1-C2-C3-C4 -21°; C2-C3-C4-N5 157°; N5-C6-O7-H25 -49°; O1-C2-C11-C12 -25°; C3 on C4 equatorial; O7 on C6 equatorial | 0.026 |
| 3 | O1-C2-C3-C4 -1°; C2-C3-C4-N5 -53°; N5-C6-O7-H25 -46°; O1-C2-C11-C12 -35°; C3 on C4 equatorial; O7 on C6 equatorial; hydrogen bond N5-H···O1 2.17 Å | 0.057 |
| 4 | O1-C2-C3-C4 13°; C2-C3-C4-N5 62°; N5-C6-O7-H25 55°; O1-C2-C11-C12 132°; C3 on C4 equatorial; O7 on C6 equatorial; hydrogen bond N5-H···O1 2.28 Å | 0.083 |
| 5 | O1-C2-C3-C4 -5°; C2-C3-C4-N5 68°; N5-C6-O7-H25 53°; O1-C2-C11-C12 -123°; C3 on C4 equatorial; O7 on C6 equatorial; hydrogen bond N5-H···O1 2.24 Å | 0.094 |

**O=C(C[C@H]1N[C@@H](O)CCS1)[C@@H]1CCc2cnccc21**

| conformer | shape | ΔE (eV) |
| --- | --- | --- |
| 1 | O1-C2-C3-C4 23°; C2-C3-C4-N5 -60°; N5-C6-O7-H25 -46°; O1-C2-C11-C12 26°; C3 on C4 equatorial; O7 on C6 equatorial; hydrogen bond N5-H···O1 2.16 Å | 0.000 |
| 2 | O1-C2-C3-C4 104°; C2-C3-C4-N5 -175°; N5-C6-O7-H25 -50°; O1-C2-C11-C12 -39°; C3 on C4 equatorial; O7 on C6 equatorial | 0.006 |
| 3 | O1-C2-C3-C4 -37°; C2-C3-C4-N5 165°; N5-C6-O7-H25 -50°; O1-C2-C11-C12 102°; C3 on C4 equatorial; O7 on C6 equatorial | 0.009 |
| 4 | O1-C2-C3-C4 -39°; C2-C3-C4-N5 169°; N5-C6-O7-H25 -47°; O1-C2-C11-C12 -128°; C3 on C4 axial; O7 on C6 axial | 0.029 |
| 5 | O1-C2-C3-C4 39°; C2-C3-C4-N5 -64°; N5-C6-O7-H25 -46°; O1-C2-C11-C12 118°; C3 on C4 equatorial; O7 on C6 equatorial; hydrogen bond N5-H···O1 2.15 Å | 0.030 |